Vibrations of CS[C@@H]1CC[C@@H](c2ccc(C)cc2)C1, C13H18S, computed (gas phase, harmonic)

Vibrational wavenumbers, cm⁻¹: 23, 26, 40, 60, 64, 129, 159, 170, 202, 224, 286, 330, 351, 366, 390, 414, 526, 538, 611, 626, 656, 705, 736, 748, 779, 817, 829, 845, 852, 922, 929, 941, 960, 972, 976, 982, 983, 1008, 1031, 1040, 1064, 1080, 1084, 1129, 1168, 1184, 1202, 1207, 1233, 1244, 1276, 1280, 1304, 1314, 1333, 1336, 1342, 1346, 1358, 1381, 1417, 1446, 1474, 1488, 1491, 1496, 1496, 1502, 1511, 1554, 1622, 1665, 3032, 3037, 3039, 3042, 3063, 3065, 3071, 3100, 3103, 3104, 3116, 3126, 3128, 3144, 3155, 3164, 3175, 3181
Zero-point energy: 730.4 kJ/mol
Entropy at 298.15 K (vibrations below 60 cm^-1 counted as 60): 508.2 J/(mol K)
Rotational constants (GHz): 1.774, 0.259, 0.245